Calculated heats of reaction (isolated molecules, 298.15 K, ±2 to 4 kJ/mol)

reaction,type,heat of reaction (kJ/mol)
CN(C1CCCO1)C1NCCCC1SCC(N)=O + chlorine (ClCl) ⇌ CN(C1CCC(Cl)O1)C1NCCCC1SCC(N)=O + hydrogen chloride (Cl),chlorination of a saturated carbon,-142.0
CN(C1CCCO1)C1NCCCC1SCC(N)=O + hydrogen peroxide (OO) ⇌ CN(C1CCCO1)C1NCCCC1S(=O)CC(N)=O + water (O),oxidation of the sulfur atom with hydrogen peroxide,-210.4
CN(C1CCCO1)C1NCCCC1SCC(N)=O + methane (C) ⇌ acetamide (CC(N)=O) + CSC1CCCNC1N(C)C1CCCO1,exchange of groups with methane,29.5
CN(C1CCCO1)C1NCCCC1SCC(N)=O + methane (C) ⇌ CCSC1CCCNC1N(C)C1CCCO1 + formamide (NC=O),exchange of groups with methane,51.3
CN(C=NO)COc1cc(N)c2[nH]cnc2n1 + nitric acid (O[N+](=O)[O-]) ⇌ CN(C=NO)COc1cc(N)c2[nH]c([N+](=O)[O-])nc2n1 + water (O),nitration of the aromatic ring with nitric acid,-107.6
CN(C=NO)COc1cc(N)c2[nH]cnc2n1 + hydrogen ([H][H]) ⇌ CN(CNO)COc1cc(N)c2[nH]cnc2n1,hydrogenation of the C=N bond,-37.3
CN(C=NO)COc1cc(N)c2[nH]cnc2n1 + chlorine (ClCl) ⇌ CN(C=NO)COc1cc(N)c2[nH]c(Cl)nc2n1 + hydrogen chloride (Cl),chlorination of the aromatic ring,-115.1
CN(C=NO)COc1cc(N)c2[nH]cnc2n1 + chlorine (ClCl) ⇌ Nc1cc(OCN(C=NO)CCl)nc2nc[nH]c12 + hydrogen chloride (Cl),chlorination of a saturated carbon,-124.6
CN(C=NO)COc1cc(N)c2[nH]cnc2n1 + nitric acid (O[N+](=O)[O-]) ⇌ CN(C=NO)COc1nc2nc[nH]c2c(N)c1[N+](=O)[O-] + water (O),nitration of the aromatic ring with nitric acid,-107.5
CN(C=NO)COc1cc(N)c2[nH]cnc2n1 + chlorine (ClCl) ⇌ CN(C=NO)C(Cl)Oc1cc(N)c2[nH]cnc2n1 + hydrogen chloride (Cl),chlorination of a saturated carbon,-126.8
CN(C=NO)COc1cc(N)c2[nH]cnc2n1 + chlorine (ClCl) ⇌ CN(C=NO)COc1nc2nc[nH]c2c(N)c1Cl + hydrogen chloride (Cl),chlorination of the aromatic ring,-115.8
CN(C=O)C1CC1 + chlorine (ClCl) ⇌ O=CN(CCl)C1CC1 + hydrogen chloride (Cl),chlorination of a saturated carbon,-125.6
CN(C=O)C1CC1 + chlorine (ClCl) ⇌ CN(C=O)C1(Cl)CC1 + hydrogen chloride (Cl),chlorination of a saturated carbon,-127.6
CN(C=O)C1CC1 + water (O) ⇌ CNC1CC1 + formic acid (O=CO),hydrolysis of the C(=O)-N bond,33.0
CN(C=O)C1CC1 + hydrogen ([H][H]) ⇌ CC(C)N(C)C=O,opening of the three-membered ring with hydrogen,-160.3
CN(C=O)C1CC1 + hydrogen peroxide (OO) ⇌ CN(C(=O)O)C1CC1 + water (O),oxidation of the C(=O)-H group with hydrogen peroxide,-341.2
CN(C=O)C1CC1 + hydrogen ([H][H]) ⇌ CCCN(C)C=O,opening of the three-membered ring with hydrogen,-153.9
CN(C=O)S(=O)(=O)c1ccns1 + hydrogen peroxide (OO) ⇌ CN(C(=O)O)S(=O)(=O)c1ccns1 + water (O),oxidation of the C(=O)-H group with hydrogen peroxide,-335.1
CN(C=O)S(=O)(=O)c1ccns1 + nitric acid (O[N+](=O)[O-]) ⇌ CN(C=O)S(=O)(=O)c1cc([N+](=O)[O-])ns1 + water (O),nitration of the aromatic ring with nitric acid,-96.6
CN(C=O)S(=O)(=O)c1ccns1 + chlorine (ClCl) ⇌ CN(C=O)S(=O)(=O)c1cc(Cl)ns1 + hydrogen chloride (Cl),chlorination of the aromatic ring,-115.4
CN(C=O)S(=O)(=O)c1ccns1 + chlorine (ClCl) ⇌ CN(C=O)S(=O)(=O)c1sncc1Cl + hydrogen chloride (Cl),chlorination of the aromatic ring,-107.2
CN(C=O)S(=O)(=O)c1ccns1 + chlorine (ClCl) ⇌ O=CN(CCl)S(=O)(=O)c1ccns1 + hydrogen chloride (Cl),chlorination of a saturated carbon,-113.4
CN(C=O)S(=O)(=O)c1ccns1 + water (O) ⇌ CNS(=O)(=O)c1ccns1 + formic acid (O=CO),hydrolysis of the C(=O)-N bond,-0.7
CN(C=O)S(=O)(=O)c1ccns1 + nitric acid (O[N+](=O)[O-]) ⇌ CN(C=O)S(=O)(=O)c1sncc1[N+](=O)[O-] + water (O),nitration of the aromatic ring with nitric acid,-89.9
CN(CB(O)OC(C)(C)C)c1nnn[nH]1 + chlorine (ClCl) ⇌ CN(c1nnn[nH]1)C(Cl)B(O)OC(C)(C)C + hydrogen chloride (Cl),chlorination of a saturated carbon,-129.7
CN(CB(O)OC(C)(C)C)c1nnn[nH]1 + methane (C) ⇌ ethane (CC) + CC(C)OB(O)CN(C)c1nnn[nH]1,exchange of groups with methane,33.9
CN(CB(O)OC(C)(C)C)c1nnn[nH]1 + chlorine (ClCl) ⇌ CN(CB(O)OC(C)(C)CCl)c1nnn[nH]1 + hydrogen chloride (Cl),chlorination of a saturated carbon,-114.7